**Reaction thermochemistry, computed (isolated molecules, 298.15 K, ±3 kJ/mol)**

reaction                                                                                            type                                             reaction enthalpy (kJ/mol)  ΔG (kJ/mol)
FC1CCCC1c1ccccc1 + ClCl (chlorine) -> FC1CCCC1c1ccccc1Cl + Cl (hydrogen chloride)                   chlorination of the aromatic ring                -124                        -122
FC1CCCC1c1ccccc1 + O[N+](=O)[O-] (nitric acid) -> O=[N+]([O-])c1ccc(C2CCCC2F)cc1 + O (water)        nitration of the aromatic ring with nitric acid  -129                        -125
N#CC1CCCC1Br + O (water) -> NC(=O)C1CCCC1Br                                                         addition of water to the C≡N bond                -79                         -30
N#CC1CCCC1Br + ClCl (chlorine) -> N#CC1CCCC1(Cl)Br + Cl (hydrogen chloride)                         chlorination of a saturated carbon               -108                        -104
N#CC1CCCC1C(=O)O + C (methane) -> CC1CCCC1C#N + O=CO (formic acid)                                  exchange of groups with methane                  33                          24
N#CC1CCCC1C(=O)O + C (methane) -> C#N (hydrogen cyanide) + CC1CCCC1C(=O)O                           exchange of groups with methane                  36                          35
N#CC1CCCC1C(N)=O + ClCl (chlorine) -> N#CC1C(Cl)CCC1C(N)=O + Cl (hydrogen chloride)                 chlorination of a saturated carbon               -123                        -120
N#CC1CCCC1C(N)=O + C (methane) -> CC1CCCC1C#N + NC=O (formamide)                                    exchange of groups with methane                  35                          24
N#CC1CCCC1C=O + NO (hydroxylamine) -> N#CC1CCCC1C=NO + O (water)                                    oxime formation                                  -53                         -48
N#CC1CCCC1C=O + ClCl (chlorine) -> N#CC1C(Cl)CCC1C=O + Cl (hydrogen chloride)                       chlorination of a saturated carbon               -120                        -117
N#CC1CCCC1Cc1ccccc1 + ClCl (chlorine) -> N#CC1CCCC1Cc1ccc(Cl)cc1 + Cl (hydrogen chloride)           chlorination of the aromatic ring                -123                        -120
N#CC1CCCC1Cc1ccccc1 + O[N+](=O)[O-] (nitric acid) -> N#CC1CCCC1Cc1cccc([N+](=O)[O-])c1 + O (water)  nitration of the aromatic ring with nitric acid  -129                        -122
N#CC1CCCC1Cl + ClCl (chlorine) -> N#CC1CCC(Cl)C1Cl + Cl (hydrogen chloride)                         chlorination of a saturated carbon               -122                        -118
N#CC1CCCC1Cl -> N#CC1=CCCC1 + Cl (hydrogen chloride)                                                loss of hydrogen chloride                        46                          1
N#CC1CCCC1ON=O + C (methane) -> C#N (hydrogen cyanide) + CC1CCCC1ON=O                               exchange of groups with methane                  34                          33
N#CC1CCCC1ON=O + ClCl (chlorine) -> N#CC1CC(Cl)CC1ON=O + Cl (hydrogen chloride)                     chlorination of a saturated carbon               -123                        -118